Tautomeric equilibria, computed (gas phase, 298.15 K, ±3 kJ/mol)

| tautomer A | tautomer B | ΔH (A to B) (kJ/mol) | ΔG (A to B) (kJ/mol) | B at equilibrium (%) |
| --- | --- | --- | --- | --- |
| C=C(O)OC(CCOC)CCc1ccccc1 | COCCC(CCc1ccccc1)OC(C)=O | -107 | -107 | >99 |
| CC(=O)Oc1cccc(NC=C(N)O)c1 | CC(=O)Oc1cccc(NCC(N)=O)c1 | -87 | -86 | >99 |
| CC(=O)Oc1cccc(NCC(=N)O)c1 | CC(=O)Oc1cccc(NCC(N)=O)c1 | -56 | -58 | >99 |
| CC(=O)Oc1cccc(N=CC(N)O)c1 | CC(=O)Oc1cccc(NCC(N)=O)c1 | -91 | -90 | >99 |
| C=C(O)Oc1cccc(NCC(N)=O)c1 | CC(=O)Oc1cccc(NCC(N)=O)c1 | -105 | -108 | >99 |
| CC(=O)CC(C)N=O | CC(=O)CC(C)=NO | -72 | -70 | >99 |
| C=C(O)CC(=C)NO | CC(=O)CC(C)=NO | -108 | -110 | >99 |
| C=C(O)C=C(C)NO | CC(=O)CC(C)=NO | -96 | -98 | >99 |
| C=C(C=C(C)O)NO | CC(=O)CC(C)=NO | -85 | -88 | >99 |